Conformers (computed, gas phase, atoms numbered as in the SMILES, hydrogens last, machine-learned potential, ±0.004 eV)

**C=Cc1ccc(Oc2cc(OC(N)=O)ccc2Oc2nncs2)o1**

conformer: shape | ΔE (eV)
1: C1-C2-C3-C4 172°; C5-C6-O7-C8 -158°; C6-O7-C8-C9 -134°; C9-C10-O11-C12 -53°; C10-O11-C12-N13 176° | 0.000
2: C1-C2-C3-C4 172°; C5-C6-O7-C8 -154°; C6-O7-C8-C9 -137°; C9-C10-O11-C12 -127°; C10-O11-C12-N13 180° | 0.002
3: C1-C2-C3-C4 179°; C5-C6-O7-C8 -33°; C6-O7-C8-C9 120°; C9-C10-O11-C12 -53°; C10-O11-C12-N13 -179° | 0.008
4: C1-C2-C3-C4 179°; C5-C6-O7-C8 -31°; C6-O7-C8-C9 122°; C9-C10-O11-C12 57°; C10-O11-C12-N13 -177° | 0.012
5: C1-C2-C3-C4 180°; C5-C6-O7-C8 39°; C6-O7-C8-C9 -120°; C9-C10-O11-C12 58°; C10-O11-C12-N13 -176° | 0.045

**C/N=C/C=C/Br**

1: N2-C3-C4-C5 180° | 0.000
2: N2-C3-C4-C5 1° | 0.093

**C/N=C/C=C\Br**

1: N2-C3-C4-C5 -180° | 0.000
2: N2-C3-C4-C5 -6° | 0.211

**C/N=C\C=C/Br**

1: N2-C3-C4-C5 -180° | 0.000
2: N2-C3-C4-C5 179° | 0.002

**C/N=C\C=C\Br**

1: N2-C3-C4-C5 -180° | 0.000
2: N2-C3-C4-C5 41° | 0.134

**CCc1nc(S(=O)(=O)Nc2nc[nH]c2S)ns1**

1: C1-C2-C3-N4 -70°; N4-C5-S6-O7 -52°; C5-S6-N9-C10 60°; S6-N9-C10-N11 -95°; N13-C14-S15-H26 120° | 0.000
2: C1-C2-C3-N4 -61°; N4-C5-S6-O7 49°; C5-S6-N9-C10 -61°; S6-N9-C10-N11 96°; N13-C14-S15-H26 -120° | 0.006
3: C1-C2-C3-N4 56°; N4-C5-S6-O7 175°; C5-S6-N9-C10 61°; S6-N9-C10-N11 -96°; N13-C14-S15-H26 120° | 0.007
4: C1-C2-C3-N4 55°; N4-C5-S6-O7 -161°; C5-S6-N9-C10 -57°; S6-N9-C10-N11 98°; N13-C14-S15-H26 -123° | 0.052